## Conformers (calculated, gas phase, atoms numbered as in the SMILES, hydrogens last, ±0.1 kcal/mol)

### CC(C)C/C(=N\O)C(F)F

conformer: shape | energy above the lowest (kcal/mol)
- 1: C1-C2-C4-C5 60°; C2-C4-C5-N6 -98°; C5-N6-O7-H20 -179°; C4-C5-C8-F9 -61° | 0.00
- 2: C1-C2-C4-C5 60°; C2-C4-C5-N6 70°; C5-N6-O7-H20 178°; C4-C5-C8-F9 -60° | 0.14
- 3: C1-C2-C4-C5 -62°; C2-C4-C5-N6 88°; C5-N6-O7-H20 178°; C4-C5-C8-F9 -57° | 2.18

### C=C(/C=C/O)COC

- 1: C1-C2-C3-C4 -179°; C3-C4-O5-H13 1°; C1-C2-C6-O7 125°; C2-C6-O7-C8 -64° | 0.00
- 2: C1-C2-C3-C4 -178°; C3-C4-O5-H13 -177°; C1-C2-C6-O7 125°; C2-C6-O7-C8 -64° | 0.70
- 3: C1-C2-C3-C4 178°; C3-C4-O5-H13 0°; C1-C2-C6-O7 -119°; C2-C6-O7-C8 -179° | 1.11
- 4: C1-C2-C3-C4 -180°; C3-C4-O5-H13 0°; C1-C2-C6-O7 0°; C2-C6-O7-C8 -180° | 1.11
- 5: C1-C2-C3-C4 178°; C3-C4-O5-H13 0°; C1-C2-C6-O7 9°; C2-C6-O7-C8 83° | 1.51

### N#CCC(=O)Nc1cccc(F)c1

- 1: C2-C3-C4-O5 -179°; C3-C4-N6-C7 -179°; C4-N6-C7-C8 179° | 0.00
- 2: C2-C3-C4-O5 41°; C3-C4-N6-C7 -177°; C4-N6-C7-C8 178° | 4.00
- 3: C2-C3-C4-O5 87°; C3-C4-N6-C7 2°; C4-N6-C7-C8 57° | 4.99
- 4: C2-C3-C4-O5 124°; C3-C4-N6-C7 -1°; C4-N6-C7-C8 -64° | 5.44
- 5: C2-C3-C4-O5 -24°; C3-C4-N6-C7 -5°; C4-N6-C7-C8 -123° | 6.53

### CC(=O)O[P@@H]CC(F)(F)F

- 1: C1-C2-O4-P5 176°; C2-O4-P5-C6 74°; O4-P5-C6-C7 43°; P5-C6-C7-F8 173° | 0.00
- 2: C1-C2-O4-P5 178°; C2-O4-P5-C6 -60°; O4-P5-C6-C7 -79°; P5-C6-C7-F8 61° | 0.55
- 3: C1-C2-O4-P5 177°; C2-O4-P5-C6 -59°; O4-P5-C6-C7 -76°; P5-C6-C7-F8 -177° | 0.57
- 4: C1-C2-O4-P5 171°; C2-O4-P5-C6 79°; O4-P5-C6-C7 159°; P5-C6-C7-F8 179° | 1.53
- 5: C1-C2-O4-P5 172°; C2-O4-P5-C6 -96°; O4-P5-C6-C7 62°; P5-C6-C7-F8 179° | 1.99

### C[C@@]1(/C=N/O)CSC[C@@H]2CNC[C@@H](NCc3ccccc3)[C@@H]21

- 1: C1-C2-C3-N4 111°; C3-N4-O5-H27 179°; C12-C13-N14-C15 -98°; C13-N14-C15-C16 160°; N14-C15-C16-C17 -112°; C1 on C2 axial; C3 on C2 equatorial; C10 on C9 equatorial; C13 on C22 axial; C8 on C9 axial; N14 on C13 equatorial; C2 on C22 equatorial | 0.00
- 2: C1-C2-C3-N4 -51°; C3-N4-O5-H27 -177°; C12-C13-N14-C15 -61°; C13-N14-C15-C16 -176°; N14-C15-C16-C17 61°; C1 on C2 axial; C3 on C2 equatorial; C10 on C9 equatorial; C13 on C22 axial; C8 on C9 axial; N14 on C13 equatorial; C2 on C22 equatorial | 2.28
- 3: C1-C2-C3-N4 -14°; C3-N4-O5-H27 179°; C12-C13-N14-C15 -78°; C13-N14-C15-C16 -167°; N14-C15-C16-C17 124°; hydrogen bond N14-H···N4 2.28 Å | 2.62
- 4: C1-C2-C3-N4 113°; C3-N4-O5-H27 179°; C12-C13-N14-C15 63°; C13-N14-C15-C16 -95°; N14-C15-C16-C17 146°; C1 on C2 axial; C3 on C2 equatorial; C10 on C9 equatorial; C13 on C22 axial; C8 on C9 axial; N14 on C13 equatorial; C2 on C22 equatorial | 2.85
- 5: C1-C2-C3-N4 113°; C3-N4-O5-H27 -178°; C12-C13-N14-C15 63°; C13-N14-C15-C16 176°; N14-C15-C16-C17 52°; C1 on C2 axial; C3 on C2 equatorial; C10 on C9 equatorial; C13 on C22 axial; C8 on C9 axial; N14 on C13 equatorial; C2 on C22 equatorial | 2.90

### C[C@@]1(/C=N\O)CSC[C@@H]2CNC[C@H](NCc3ccccc3)[C@@H]21

- 1: C1-C2-C3-N4 -64°; C3-N4-O5-H27 178°; C12-C13-N14-C15 74°; C13-N14-C15-C16 -179°; N14-C15-C16-C17 120° | 0.00
- 2: C1-C2-C3-N4 -64°; C3-N4-O5-H27 179°; C12-C13-N14-C15 77°; C13-N14-C15-C16 174°; N14-C15-C16-C17 64° | 0.88
- 3: C1-C2-C3-N4 131°; C3-N4-O5-H27 177°; C12-C13-N14-C15 62°; C13-N14-C15-C16 168°; N14-C15-C16-C17 40°; hydrogen bond N14-H···O5 2.13 Å | 2.33
- 4: C1-C2-C3-N4 52°; C3-N4-O5-H27 179°; C12-C13-N14-C15 74°; C13-N14-C15-C16 -180°; N14-C15-C16-C17 -39°; C1 on C2 equatorial; C3 on C2 axial; C10 on C9 axial; C13 on C22 equatorial; C8 on C9 equatorial; N14 on C13 equatorial; C2 on C22 axial | 3.06
- 5: C1-C2-C3-N4 69°; C3-N4-O5-H27 180°; C12-C13-N14-C15 62°; C13-N14-C15-C16 168°; N14-C15-C16-C17 -107° | 3.15